Deprotonation enthalpies of COCC(=O)Nc1cccc(S)c1, calculated (gas phase, 298.15 K, ±2 kJ/mol):

| ion formed | atom | deprotonation enthalpy (kJ/mol) |
| --- | --- | --- |
| COCC(=O)Nc1cccc([S-])c1 | S | 1408.9 |
| COCC(=O)[N-]c1cccc(S)c1 | N | 1445.4 |
| CO[CH-]C(=O)Nc1cccc(S)c1 | C | 1527.8 |